**Calculated proton affinities (isolated molecules, 298.15 K, from a machine-learned potential, ±2 kJ/mol)**

**NCCNS(=O)(=O)c1cccc(S)c1**

ion formed: atom, proton affinity (kJ/mol)
[NH3+]CCNS(=O)(=O)c1cccc(S)c1: N, 948
NCCNS(=O)(=O)c1cccc([SH2+])c1: S, 780

**CP(C)C1CCCO1**

C[PH+](C)C1CCCO1: P, 961
CP(C)C1CCC[OH+]1: O, 850